## Electron affinities of radicals (computed, gas phase, 298.15 K, ±0.02 eV)

| radical | anion | electron affinity (eV) |
| --- | --- | --- |
| COC(=O)C1(N[O])CC1 | COC(=O)C1(N[O-])CC1 | 0.647 |
| COC(=O)C1([N]O)CC1 | COC(=O)C1([N-]O)CC1 | 0.794 |